# Computed reaction enthalpies from bond strengths (isolated molecules, 298.15 K, bond dissociation enthalpies in kJ/mol, ±3 kJ/mol)

CN=C(Cc1ccncc1)C(=O)O + CCl → C + CN=C(Cc1ccncc1Cl)C(=O)O: ΔH -19.3 kJ/mol
  broken: H-C in CN=C(Cc1ccncc1)C(=O)O 472.0, C-Cl in CCl 349.7
  formed: H-C in C 438.0, C-Cl in CN=C(Cc1ccncc1Cl)C(=O)O 403.0